Calculated positions (Å), relaxed molecules. Atoms in the order of the SMILES, hydrogens last

{"atoms": ["C", "C", "C", "C", "C", "N", "C", "N", "C", "O", "H", "H", "H", "H", "H", "H", "H", "H", "H", "H", "H", "H", "H", "H"],
 "positions": [[0.196, 0.563, 1.937], [-0.307, -0.195, 0.708], [-1.814, 0.032, 0.58], [-0.031, -1.686, 0.896], [0.448, 0.328, -0.55], [1.891, 0.244, -0.364], [0.028, 1.73, -0.824], [-0.268, 2.816, -1.094], [0.125, -0.471, -1.824], [0.794, 0.057, -2.951], [0.089, 1.642, 1.812], [-0.389, 0.269, 2.808], [1.239, 0.332, 2.148], [-2.055, 1.089, 0.471], [-2.241, -0.507, -0.266], [-2.306, -0.334, 1.481], [-0.516, -2.287, 0.126], [1.037, -1.89, 0.877], [-0.431, -2.005, 1.858], [2.34, 0.411, -1.256], [2.217, 0.952, 0.28], [0.508, -1.479, -1.693], [-0.952, -0.511, -1.986], [0.394, 0.902, -3.175]]}

Bonds of each atom but hydrogen, with their lengths:
C1: C2 1.529, H11 1.091, H12 1.090, H13 1.089
C2: C1 1.529, C3 1.529, C4 1.528, C5 1.558
C3: C2 1.529, H14 1.090, H15 1.090, H16 1.090
C4: C2 1.528, H17 1.091, H18 1.087, H19 1.090
C5: C2 1.558, N6 1.457, C7 1.489, C9 1.538
N6: C5 1.457, H20 1.012, H21 1.011
C7: C5 1.489, N8 1.158
N8: C7 1.158
C9: C5 1.538, O10 1.413, H22 1.086, H23 1.090
O10: C9 1.413, H24 0.961

Triple bond: C7#N8

SMILES: CC(C)(C)[C@](N)(C#N)CO

---

{"atoms": ["C", "C", "C", "C", "C", "C", "C", "S", "H", "H", "H", "H", "H", "H", "H", "H"],
 "positions": [[-2.13, 2.649, -2.246], [-1.694, 1.565, -1.374], [-1.319, 0.67, -0.651], [-0.905, -0.385, 0.203], [0.384, -0.632, 0.514], [0.787, -1.708, 1.388], [2.057, -1.981, 1.733], [3.434, -1.054, 1.165], [-1.302, 3.318, -2.472], [-2.918, 3.232, -1.771], [-2.518, 2.258, -3.186], [-1.682, -1.016, 0.621], [1.152, 0.005, 0.09], [0.008, -2.339, 1.797], [2.283, -2.803, 2.395], [4.36, -1.779, 1.793]]}

Bonds of each atom but hydrogen, with their lengths:
C1: C2 1.458, H9 1.088, H10 1.089, H11 1.090
C2: C1 1.458, C3 1.210
C3: C2 1.210, C4 1.419
C4: C3 1.419, C5 1.349, H12 1.085
C5: C4 1.349, C6 1.444, H13 1.084
C6: C5 1.444, C7 1.344, H14 1.083
C7: C6 1.344, S8 1.754, H15 1.079
S8: C7 1.754, H16 1.333

Double bonds: C4=C5, C6=C7
Triple bond: C2#C3

SMILES: CC#C/C=C/C=C\S

---

{"atoms": ["O", "C", "O", "C", "C", "C", "C", "C", "C", "Cl", "C", "C", "C", "C", "C", "O", "H", "H", "H", "H", "H", "H", "H", "H", "H", "H", "H"],
 "positions": [[1.603, -1.93, -2.128], [0.647, -1.851, -1.417], [-0.621, -2.007, -1.87], [-1.558, -1.84, -0.79], [-0.821, -1.043, 0.286], [-0.915, 0.454, 0.117], [-1.021, 1.057, -1.137], [-1.048, 2.442, -1.262], [-0.967, 3.229, -0.123], [-1.003, 4.952, -0.272], [-0.861, 2.653, 1.136], [-0.831, 1.269, 1.246], [0.611, -1.571, 0.076], [1.727, -0.683, 0.529], [2.936, -1.238, 1.124], [1.921, -0.644, 1.945], [-1.846, -2.827, -0.429], [-2.429, -1.328, -1.189], [-1.183, -1.308, 1.278], [-1.076, 0.452, -2.033], [-1.128, 2.908, -2.234], [-0.798, 3.281, 2.013], [-0.73, 0.816, 2.223], [0.708, -2.537, 0.58], [1.793, 0.285, 0.044], [3.032, -2.313, 1.22], [3.859, -0.679, 1.065]]}

Bonds of each atom but hydrogen, with their lengths:
O1: C2 1.194
C2: O1 1.194, O3 1.355, C13 1.519
O3: C2 1.355, C4 1.440
C4: O3 1.440, C5 1.528, H17 1.090, H18 1.086
C5: C4 1.528, C6 1.509, C13 1.541, H19 1.089
C6: C5 1.509, C7 1.395, C12 1.395
C7: C6 1.395, C8 1.391, H20 1.083
C8: C7 1.391, C9 1.387, H21 1.081
C9: C8 1.387, Cl10 1.730, C11 1.389
Cl10: C9 1.730
C11: C9 1.389, C12 1.389, H22 1.081
C12: C6 1.395, C11 1.389, H23 1.082
C13: C2 1.519, C5 1.541, C14 1.496, H24 1.094
C14: C13 1.496, C15 1.457, O16 1.430, H25 1.085
C15: C14 1.457, O16 1.434, H26 1.084, H27 1.081
O16: C14 1.430, C15 1.434

Double bond: O1=C2
Aromatic bonds: C6:C7, C6:C12, C7:C8, C8:C9, C9:C11, C11:C12

SMILES: O=C1OC[C@H](c2ccc(Cl)cc2)[C@@H]1[C@@H]1CO1

---

{"atoms": ["C", "C", "C", "C", "C", "C", "C", "C", "C", "F", "F", "F", "C", "C", "H", "H", "H", "H", "H", "H", "H", "H", "H", "H", "H"],
 "positions": [[-3.805, -0.5, -0.497], [-2.41, -0.887, -0.094], [-1.672, -1.928, -0.873], [-1.252, -0.478, -0.973], [0.025, -0.016, -0.385], [0.563, -0.587, 0.772], [1.759, -0.13, 1.304], [2.441, 0.911, 0.683], [3.711, 1.435, 1.279], [3.479, 2.422, 2.16], [4.386, 0.486, 1.937], [4.532, 1.937, 0.35], [1.923, 1.493, -0.467], [0.725, 1.028, -0.993], [-3.912, -0.543, -1.582], [-4.042, 0.515, -0.176], [-4.543, -1.174, -0.063], [-2.203, -0.855, 0.968], [-1.005, -2.595, -0.349], [-2.169, -2.357, -1.731], [-1.527, 0.029, -1.889], [0.048, -1.401, 1.266], [2.166, -0.584, 2.196], [2.454, 2.298, -0.953], [0.325, 1.48, -1.891]]}

Bonds of each atom but hydrogen, with their lengths:
C1: C2 1.503, H15 1.091, H16 1.091, H17 1.090
C2: C1 1.503, C3 1.495, C4 1.510, H18 1.082
C3: C2 1.495, C4 1.513, H19 1.079, H20 1.080
C4: C2 1.510, C3 1.513, C5 1.480, H21 1.082
C5: C4 1.480, C6 1.398, C14 1.396
C6: C5 1.398, C7 1.386, H22 1.083
C7: C6 1.386, C8 1.391, H23 1.080
C8: C7 1.391, C9 1.498, C13 1.389
C9: C8 1.498, F10 1.343, F11 1.338, F12 1.338
F10: C9 1.343
F11: C9 1.338
F12: C9 1.338
C13: C8 1.389, C14 1.389, H24 1.080
C14: C5 1.396, C13 1.389, H25 1.082

Aromatic bonds: C5:C6, C5:C14, C6:C7, C7:C8, C8:C13, C13:C14

SMILES: C[C@H]1C[C@@H]1c1ccc(C(F)(F)F)cc1

---

{"atoms": ["C", "O", "C", "C", "O", "C", "O", "C", "C", "C", "O", "H", "H", "H", "H", "H", "H", "H", "H", "H", "H", "H", "H"],
 "positions": [[-1.994, 0.886, 2.948], [-1.023, 1.523, 2.141], [-1.209, 1.279, 0.778], [-0.702, -0.08, 0.342], [-0.342, -0.945, 1.105], [-0.701, -0.318, -1.172], [-1.387, 0.391, -1.876], [0.156, -1.439, -1.693], [1.576, -0.962, -2.025], [2.325, -0.418, -0.83], [1.707, 0.814, -0.462], [-2.998, 1.226, 2.676], [-1.94, -0.198, 2.859], [-1.788, 1.173, 3.975], [-2.261, 1.368, 0.482], [-0.657, 2.032, 0.216], [-0.322, -1.817, -2.595], [0.202, -2.23, -0.945], [1.533, -0.189, -2.794], [2.136, -1.803, -2.437], [2.278, -1.128, -0.001], [3.373, -0.249, -1.09], [2.039, 1.079, 0.399]]}

Bonds of each atom but hydrogen, with their lengths:
C1: O2 1.414, H12 1.094, H13 1.089, H14 1.086
O2: C1 1.414, C3 1.397
C3: O2 1.397, C4 1.515, H15 1.096, H16 1.090
C4: C3 1.515, O5 1.208, C6 1.533
O5: C4 1.208
C6: C4 1.533, O7 1.212, C8 1.504
O7: C6 1.212
C8: C6 1.504, C9 1.534, H17 1.089, H18 1.090
C9: C8 1.534, C10 1.512, H19 1.091, H20 1.091
C10: C9 1.512, O11 1.427, H21 1.092, H22 1.093
O11: C10 1.427, H23 0.960

Double bonds: C4=O5, C6=O7

SMILES: COCC(=O)C(=O)CCCO

---

{"atoms": ["C", "C", "C", "C", "C", "C", "O", "O", "H", "H", "H", "H", "H", "H", "H", "H"],
 "positions": [[-0.74, 3.109, 0.152], [-0.355, 2.078, -0.338], [0.097, 0.812, -0.91], [-0.249, -0.375, -0.01], [0.458, -0.297, 1.345], [0.136, -1.659, -0.698], [0.88, -1.758, -1.639], [-0.438, -2.731, -0.114], [-1.073, 4.026, 0.572], [-0.356, 0.675, -1.892], [1.175, 0.84, -1.069], [-1.326, -0.405, 0.16], [0.19, 0.632, 1.844], [0.175, -1.132, 1.98], [1.54, -0.312, 1.208], [-0.115, -3.504, -0.592]]}

Bonds of each atom but hydrogen, with their lengths:
C1: C2 1.205, H9 1.062
C2: C1 1.205, C3 1.461
C3: C2 1.461, C4 1.529, H10 1.090, H11 1.090
C4: C3 1.529, C5 1.530, C6 1.507, H12 1.091
C5: C4 1.530, H13 1.088, H14 1.087, H15 1.091
C6: C4 1.507, O7 1.204, O8 1.349
O7: C6 1.204
O8: C6 1.349, H16 0.965

Double bond: C6=O7
Triple bond: C1#C2

SMILES: C#CC[C@H](C)C(=O)O